Conformers, calculated (gas phase, atoms numbered as in the SMILES, hydrogens last, ±0.1 kcal/mol)

**CS(=O)(=O)[C@@H]1CC[C@H](c2ccco2)CC1**

| conformer | shape | energy above the lowest (kcal/mol) |
| --- | --- | --- |
| 1 | C1-S2-C5-C6 65°; C7-C8-C9-C10 13°; S2 on C5 equatorial; C9 on C8 axial | 0.00 |
| 2 | C1-S2-C5-C6 64°; C7-C8-C9-C10 118°; S2 on C5 equatorial; C9 on C8 axial | 0.85 |
| 3 | C1-S2-C5-C6 -176°; C7-C8-C9-C10 115°; S2 on C5 equatorial; C9 on C8 axial | 1.40 |
| 4 | C1-S2-C5-C6 -56°; C7-C8-C9-C10 124° | 4.96 |
| 5 | C1-S2-C5-C6 59°; C7-C8-C9-C10 118° | 5.33 |

**COC(=O)/C=C(/C)[SiH3]**

| conformer | shape | energy above the lowest (kcal/mol) |
| --- | --- | --- |
| 1 | C1-O2-C3-O4 0°; O2-C3-C5-C6 -180° | 0.00 |
| 2 | C1-O2-C3-O4 0°; O2-C3-C5-C6 0° | 2.24 |

18
COC(=O)/C=C(/C)[SiH3] conformer 1, 0.00 kcal/mol
C -2.4507 2.4237 0.1113
O -1.3346 1.8086 0.7652
C -0.7784 0.8019 0.0810
O -1.1754 0.4330 -1.0040
C 0.3587 0.2008 0.7920
C 1.0333 -0.8216 0.2450
C 2.1940 -1.4342 0.9756
Si 0.5884 -1.5504 -1.4415
H -2.1439 2.8402 -0.8443
H -2.7854 3.2057 0.7825
H -3.2383 1.6936 -0.0545
H 0.6151 0.6178 1.7582
H 2.3676 -0.9527 1.9370
H 3.1030 -1.3614 0.3769
H 2.0216 -2.4985 1.1417
H 1.5917 -2.6293 -1.6221
H -0.7392 -2.1831 -1.4565
H 0.7724 -0.5941 -2.5436

18
COC(=O)/C=C(/C)[SiH3] conformer 2, 2.24 kcal/mol
C -0.3224 2.8473 -0.7182
O -0.1399 1.4691 -0.3802
C 0.9902 0.9103 -0.8534
O 1.8011 1.5161 -1.5095
C 1.1151 -0.5101 -0.4815
C 0.2330 -1.2119 0.2485
C 0.5192 -2.6625 0.5364
Si -1.3748 -0.5396 0.9707
H 0.4794 3.4467 -0.2961
H -0.3314 2.9705 -1.7976
H -1.2782 3.1270 -0.2901
H 2.0191 -0.9711 -0.8617
H 1.4510 -2.9860 0.0752
H -0.2910 -3.2952 0.1712
H 0.5830 -2.8348 1.6119
H -1.1524 0.5273 1.9602
H -1.9736 -1.6926 1.6810
H -2.3273 -0.1107 -0.0668

**COC(=O)/C=C(\C)[SiH3]**

| conformer | shape | energy above the lowest (kcal/mol) |
| --- | --- | --- |
| 1 | C1-O2-C3-O4 0°; O2-C3-C5-C6 -171° | 0.00 |
| 2 | C1-O2-C3-O4 -1°; O2-C3-C5-C6 -15° | 1.62 |

18
COC(=O)/C=C(\C)[SiH3] conformer 1, 0.00 kcal/mol
C 0.7043 -3.0858 -1.5951
O -0.1071 -1.9334 -1.3512
C 0.3612 -1.1192 -0.3860
O 1.3786 -1.3420 0.2252
C -0.5532 0.0314 -0.2095
C -0.3005 1.1213 0.5370
C 0.9630 1.3578 1.3198
Si -1.6131 2.4480 0.6219
H 0.7830 -3.6892 -0.6946
H 1.7009 -2.7868 -1.9096
H 0.2013 -3.6343 -2.3829
H -1.4852 -0.0533 -0.7532
H 0.8190 1.0309 2.3515
H 1.1976 2.4223 1.3515
H 1.8081 0.8086 0.9185
H -1.9985 2.6751 2.0296
H -1.0676 3.7130 0.0896
H -2.7916 2.0357 -0.1628

18
COC(=O)/C=C(\C)[SiH3] conformer 2, 1.62 kcal/mol
C 1.5037 -2.7022 -0.7738
O 0.9351 -1.4589 -0.3462
C 0.2943 -0.7863 -1.3165
O 0.2176 -1.1873 -2.4532
C -0.2958 0.5049 -0.8894
C -0.5294 0.9715 0.3507
C -0.2209 0.2668 1.6449
Si -1.3101 2.6634 0.5007
H 1.9834 -3.1173 0.1049
H 0.7262 -3.3668 -1.1404
H 2.2283 -2.5329 -1.5657
H -0.5850 1.0979 -1.7482
H -0.1547 -0.8094 1.5336
H -0.9782 0.5023 2.3935
H 0.7344 0.6224 2.0359
H -0.4375 3.5363 1.3125
H -2.6083 2.5475 1.1955
H -1.5031 3.2482 -0.8387